Enthalpies of isomers, computed (gas phase, 298.15 K)

C5H10O3S (±1.7 kJ/mol):

isomer	enthalpy above the lowest of these (kJ/mol)
COCC(=O)C[S@](C)=O	163.6
C[C@H](CS)OC(=O)CO	0.0
COCC(=O)OCSC	83.8
CSCC(=O)OCCO	26.6
CC/C=C\OS(C)(=O)=O	96.8

C4H6N2O5 (±2 kJ/mol):

isomer	enthalpy above the lowest of these (kJ/mol)
NC(=O)COC(=O)C[N+](=O)[O-]	410.7
O=C(O)CNC(=O)NC(=O)O	0.0
CC(=O)OC/C(=N\O)[N+](=O)[O-]	634.4
COC(=O)N(C(N)=O)C(=O)O	48.7
CC(=O)N[C@H](C(=O)O)[N+](=O)[O-]	380.5
CC(=O)ONC(=O)NC(=O)O	176.1
O=C(O)[C@H](N[C@@H]1CO1)[N+](=O)[O-]	565.3
CC(=O)O[C@H](C[N+](=O)[O-])N=O	662.3

C7H9NO2 (±1.9 kJ/mol):

isomer	enthalpy above the lowest of these (kJ/mol)
C=C(C)c1cc(OC)no1	89.6
CCc1cc(C(C)=O)no1	0.0

C6H13ClN2 (±0.8 kJ/mol):

isomer	enthalpy above the lowest of these (kJ/mol)
CN(/C=C/CN)CCCl	0.0
CN(/C=C\CN)CCCl	17.7

C6H13FN2O3S (±2 kJ/mol):

isomer	enthalpy above the lowest of these (kJ/mol)
CCO[C@H]1NCC[C@@]1(F)S(N)(=O)=O	44.3
CN[C@H]1[C@@H](O)[C@H](F)C[C@@H]1S(N)(=O)=O	0.0

C11H20O2 (±1 kJ/mol):

isomer	enthalpy above the lowest of these (kJ/mol)
CC(=O)[C@H]1CCC[C@@H](C(C)(C)C)O1	0.0
CC(=O)[C@H]1CCC[C@H](C(C)(C)C)O1	5.9